Calculated positions (bohr), relaxed positions (bohr), forces (hartree/bohr, ±0.00018) and work on the way back, half of force times distance (hartree), distorted molecules. Atoms in the order of the SMILES, hydrogens last

CP(C)[C@@H]1CC[C@@H]1C(F)F

atom x y z x0 y0 z0 Fx Fy Fz work
C1 -4.259 0.753 -1.030 -4.350 0.708 -1.276 -0.0379 0.0210 -0.0441 0.0067
P2 -1.079 2.108 -0.669 -1.208 2.101 -0.802 -0.0345 0.0294 -0.0581 0.0060
C3 -2.171 4.186 1.748 -2.008 4.326 1.736 0.0420 0.0694 -0.0126 0.0084
C4 0.274 0.023 1.375 0.277 -0.356 1.181 0.0371 -0.0846 -0.0685 0.0227
C5 2.880 0.767 2.016 2.926 0.509 2.118 0.0073 -0.0759 0.0433 0.0122
C6 4.050 -1.079 -0.289 4.131 -1.021 -0.047 0.0622 0.1102 0.0642 0.0135
C7 1.802 -2.581 -0.201 1.651 -2.530 -0.246 -0.0705 0.1654 -0.1068 0.0119
C8 0.899 -3.309 -2.652 0.816 -3.310 -2.833 -0.0056 -0.0338 -0.0662 0.0062
F9 2.675 -4.994 -3.907 2.546 -4.924 -3.845 -0.0201 0.0163 0.0260 0.0027
F10 -1.352 -4.506 -2.638 -1.417 -4.595 -2.712 -0.0070 -0.0196 0.0150 0.0005
H11 -4.416 -0.871 -2.416 -4.248 -0.873 -2.586 0.0032 0.0248 0.0094 -0.0006
H12 -5.093 -0.060 0.765 -5.156 0.045 0.503 0.0033 0.0223 -0.0156 0.0031
H13 -5.583 2.938 -2.170 -5.595 2.135 -2.083 0.0333 -0.0725 0.0398 0.0306
H14 -3.315 5.716 0.887 -3.217 5.806 0.970 -0.0087 -0.0180 0.0107 -0.0008
H15 -0.573 5.394 2.457 -0.305 5.219 2.468 -0.0067 -0.0143 -0.0027 0.0003
H16 -2.810 3.155 3.298 -2.999 3.388 3.283 -0.0264 -0.0107 0.0254 0.0011
H17 -1.213 -0.613 2.408 -1.052 -0.962 2.638 -0.0303 -0.0216 0.0559 0.0078
H18 3.174 -0.194 3.983 3.359 -0.298 3.962 0.0115 0.0232 -0.0331 0.0002
H19 2.911 2.705 2.135 3.302 2.530 2.168 0.0244 0.0465 0.0024 0.0007
H20 5.474 -1.931 0.940 5.846 -2.079 0.341 0.0207 -0.0014 -0.0313 0.0133
H21 4.615 0.530 -1.777 4.416 0.149 -1.717 -0.0129 -0.0578 0.0222 0.0130
H22 1.760 -3.897 0.915 1.711 -4.224 0.927 0.0027 -0.1445 0.1243 0.0243
H23 0.551 -1.974 -4.124 0.574 -1.741 -4.147 0.0129 0.0262 0.0004 0.0032

Sum of the work: 0.1871 hartree. Energy above the relaxed shape: 0.2018 hartree

O=C(CC(F)F)/N=C/Br

atom x y z x0 y0 z0 Fx Fy Fz work
O1 1.963 -2.144 1.064 1.957 -2.183 1.091 0.0269 -0.0699 0.0414 0.0018
C2 1.156 -0.445 -0.034 1.191 -0.363 -0.039 -0.0245 0.0935 -0.0470 0.0035
C3 -0.709 1.526 0.992 -0.715 1.478 0.998 -0.0102 -0.0469 0.0089 0.0012
C4 -2.204 0.404 3.179 -2.155 0.388 3.194 0.0233 -0.0155 0.0052 0.0007
F5 -3.815 -1.455 2.354 -3.775 -1.412 2.345 0.0083 0.0088 -0.0005 0.0004
F6 -3.608 2.191 4.264 -3.573 2.235 4.271 -0.0104 0.0111 0.0056 0.0001
N7 2.133 0.419 -2.485 2.145 0.383 -2.437 -0.0034 -0.0492 -0.0140 0.0005
C8 2.288 -1.431 -4.084 2.288 -1.331 -4.078 0.0024 0.0465 0.0120 0.0024
Br9 3.679 -0.700 -7.320 3.638 -0.686 -7.293 -0.0046 -0.0065 0.0080 0.0002
H10 0.301 3.139 1.569 0.306 3.161 1.609 0.0145 0.0193 0.0093 0.0004
H11 -2.008 2.076 -0.422 -2.032 2.061 -0.472 -0.0128 0.0067 -0.0185 0.0006
H12 -0.935 -0.437 4.636 -0.962 -0.455 4.637 -0.0115 0.0038 -0.0107 0.0001
H13 1.633 -3.351 -3.813 1.684 -3.277 -3.825 0.0019 -0.0017 0.0002 0.0000

Sum of the work: 0.0119 hartree. Energy above the relaxed shape: 0.0118 hartree

C=C[C@@H](S)C[C@H](C=C)C(C)=O

atom x y z x0 y0 z0 Fx Fy Fz work
C1 -5.613 1.519 3.709 -5.647 1.452 3.729 -0.0169 -0.0961 -0.0235 0.0033
C2 -4.997 -0.807 2.590 -5.118 -0.789 2.707 -0.0951 0.0503 0.0598 0.0097
C3 -2.819 -1.471 1.168 -2.763 -1.438 1.273 0.0449 0.0441 0.0007 0.0020
S4 -3.617 -2.359 -1.856 -3.608 -2.584 -1.877 0.0201 -0.1200 -0.0093 0.0137
C5 -0.756 0.583 1.057 -0.780 0.646 1.237 0.0134 -0.0016 0.0706 0.0061
C6 1.699 -0.059 -0.365 1.605 -0.045 -0.237 -0.0356 -0.0197 0.0675 0.0059
C7 3.839 1.388 0.745 3.845 1.433 0.699 -0.0464 0.0106 -0.0267 0.0007
C8 5.925 0.407 1.462 6.011 0.401 1.460 0.0808 0.0357 0.0310 0.0033
C9 1.344 0.588 -2.936 1.353 0.587 -3.051 0.0345 -0.0090 -0.0760 0.0045
C10 2.865 -1.131 -4.821 2.724 -1.132 -4.845 -0.0402 0.0445 -0.0131 0.0030
O11 0.215 2.444 -3.593 0.224 2.453 -3.744 -0.0093 0.0121 -0.0110 0.0008
H12 -4.401 2.985 3.713 -4.366 3.037 3.615 0.0410 0.0482 -0.0032 0.0021
H13 -7.370 1.805 4.703 -7.409 1.747 4.716 -0.0015 -0.0055 -0.0011 0.0002
H14 -6.536 -2.327 2.792 -6.480 -2.310 2.862 0.0274 0.0223 -0.0058 0.0008
H15 -2.070 -3.013 2.161 -1.930 -3.129 2.127 0.0168 -0.0335 0.0022 0.0031
H16 -4.354 -0.425 -2.810 -4.472 -0.369 -2.744 -0.0290 0.0877 -0.0297 0.0032
H17 -0.226 1.144 3.115 -0.272 1.058 3.195 -0.0071 -0.0163 -0.0281 -0.0003
H18 -1.559 2.285 0.436 -1.565 2.369 0.423 -0.0104 0.0229 -0.0196 0.0011
H19 1.899 -2.092 -0.196 2.020 -2.060 -0.045 0.0117 -0.0043 0.0011 0.0007
H20 3.544 3.365 0.748 3.619 3.470 0.706 -0.0011 0.0193 0.0001 0.0010
H21 7.573 1.647 2.081 7.566 1.555 2.110 -0.0267 -0.0183 -0.0058 0.0009
H22 6.262 -1.502 1.516 6.278 -1.627 1.460 0.0065 -0.0442 -0.0021 0.0029
H23 4.747 -1.301 -4.189 4.678 -1.359 -4.237 0.0246 0.0022 0.0035 -0.0010
H24 2.627 -0.335 -6.765 2.655 -0.374 -6.749 0.0092 -0.0072 0.0179 0.0004
H25 2.042 -2.943 -4.772 1.830 -2.987 -4.795 -0.0114 -0.0242 0.0005 0.0017

Sum of the work: 0.0698 hartree. Energy above the relaxed shape: 0.0677 hartree

C=C[C@@H](CCO)C[C@@H](C=C)N(C)C

atom x y z x0 y0 z0 Fx Fy Fz work
C1 -6.831 3.351 -0.780 -6.859 3.394 -0.836 -0.0349 0.0343 -0.0728 0.0033
C2 -5.145 2.108 0.467 -5.151 2.077 0.464 0.0377 -0.0231 0.0145 0.0002
C3 -2.799 0.823 -0.497 -2.856 0.743 -0.567 -0.0328 -0.0298 -0.0396 0.0035
C4 -2.803 0.774 -3.472 -2.808 0.750 -3.453 -0.0143 -0.0222 0.0338 0.0006
C5 -0.813 -0.835 -4.633 -0.760 -0.863 -4.678 0.0382 -0.0017 -0.0215 0.0015
O6 -0.644 -3.329 -3.726 -0.675 -3.358 -3.734 -0.0271 -0.0059 -0.0659 0.0008
C7 -0.528 1.939 0.746 -0.529 1.911 0.728 0.0075 -0.0116 -0.0073 0.0002
C8 1.909 0.388 0.615 1.961 0.419 0.679 0.0148 0.0155 0.0323 0.0017
C9 3.829 1.657 2.385 3.799 1.618 2.488 -0.0187 -0.0125 0.0237 0.0017
C10 6.096 2.506 1.737 6.046 2.524 1.810 -0.0226 0.0118 0.0818 0.0037
N11 1.561 -2.299 1.098 1.554 -2.303 1.122 0.0013 -0.0151 0.0092 0.0001
C12 3.902 -3.745 0.748 3.859 -3.745 0.685 -0.0323 -0.0192 -0.0455 0.0021
C13 0.529 -2.929 3.569 0.531 -2.885 3.610 -0.0022 0.0131 0.0148 0.0006
H14 -8.414 4.250 0.141 -8.420 4.296 0.121 -0.0010 -0.0012 0.0013 0.0000
H15 -6.777 3.634 -2.976 -6.764 3.603 -2.865 0.0009 -0.0070 0.0466 0.0027
H16 -5.358 1.936 2.462 -5.369 1.957 2.502 -0.0030 0.0007 0.0161 0.0003
H17 -3.079 -1.224 -0.036 -2.996 -1.227 0.046 0.0083 0.0146 0.0058 0.0006
H18 -2.628 2.642 -4.108 -2.617 2.689 -4.146 0.0024 0.0287 -0.0144 0.0010
H19 -4.634 0.008 -4.119 -4.634 0.046 -4.107 0.0049 0.0057 0.0060 0.0001
H20 1.125 0.021 -4.518 1.087 0.052 -4.506 -0.0159 -0.0002 0.0012 0.0003
H21 -1.148 -0.981 -6.673 -1.153 -1.014 -6.695 -0.0024 -0.0007 0.0037 0.0000
H22 -0.181 -3.232 -2.077 -0.138 -3.247 -1.977 0.0203 0.0018 0.0695 0.0039
H23 -0.130 3.755 -0.072 -0.159 3.772 -0.088 0.0024 0.0107 -0.0052 0.0001
H24 -1.090 2.323 2.652 -1.013 2.264 2.706 0.0047 0.0009 0.0176 0.0006
H25 2.746 0.510 -1.203 2.797 0.541 -1.201 0.0036 0.0013 -0.0204 0.0001
H26 3.255 1.769 4.418 3.210 1.763 4.448 0.0042 0.0002 -0.0190 -0.0004
H27 7.273 3.433 3.161 7.304 3.400 3.159 -0.0018 -0.0054 -0.0081 0.0001
H28 6.643 2.465 -0.046 6.681 2.421 -0.135 0.0297 -0.0021 -0.0806 0.0042
H29 3.470 -5.812 0.808 3.428 -5.751 0.839 0.0016 0.0171 0.0028 0.0005
H30 5.360 -3.329 2.005 5.363 -3.281 2.030 0.0242 0.0101 0.0265 0.0006
H31 4.551 -3.371 -1.195 4.544 -3.379 -1.222 0.0016 -0.0013 0.0065 -0.0001
H32 1.907 -2.532 5.135 1.870 -2.492 5.143 -0.0099 -0.0052 -0.0099 0.0000
H33 -0.003 -4.922 3.619 0.059 -4.887 3.676 0.0032 0.0020 -0.0005 0.0001
H34 -1.193 -1.820 3.967 -1.189 -1.812 3.952 0.0074 -0.0043 -0.0029 0.0000

Sum of the work: 0.0348 hartree. Energy above the relaxed shape: 0.0338 hartree